Computed enthalpies of isomers (isolated molecules, 298.15 K, from a machine-learned potential, ±0.2 kcal/mol)

C5H8BBrO2

isomer	relative enthalpy (kcal/mol)
OB(O)/C=C/[C@H]1C[C@@H]1Br	0.0
OB(O)/C=C\[C@H]1C[C@H]1Br	1.9
OB(O)/C=C\[C@H]1C[C@@H]1Br	1.4
OB(O)/C=C/[C@H]1C[C@H]1Br	1.0

C15H17NOS3

isomer	relative enthalpy (kcal/mol)
S[C@]12OCC[C@@H]1CC[C@@H]2CSc1ccnc2cscc12	12.2
S[C@]12OCC[C@H]1CC[C@@H]2CSc1ccnc2cscc12	0.2
S[C@]12OCC[C@H]1CC[C@H]2CSc1ccnc2cscc12	0.0
S[C@]12OCC[C@@H]1CC[C@H]2CSc1ccnc2cscc12	13.1